Conformers (calculated, isolated molecules, atoms numbered as in the SMILES, hydrogens last, machine-learned potential, ±0.4 kJ/mol)

C=CCO/C=C/Cl

conformer	shape	energy above the lowest (kJ/mol)
1	C1-C2-C3-O4 0°; C2-C3-O4-C5 180°; C3-O4-C5-C6 0°	0.0
2	C1-C2-C3-O4 -125°; C2-C3-O4-C5 -179°; C3-O4-C5-C6 -1°	0.1
3	C1-C2-C3-O4 137°; C2-C3-O4-C5 -76°; C3-O4-C5-C6 2°	2.2
4	C1-C2-C3-O4 3°; C2-C3-O4-C5 82°; C3-O4-C5-C6 -7°	2.6
5	C1-C2-C3-O4 -123°; C2-C3-O4-C5 -80°; C3-O4-C5-C6 1°	5.0

14
C=CCO/C=C/Cl conformer 1, 0.0 kJ/mol
C -1.2271 2.2675 0.2317
C 0.0343 1.8708 0.0922
C 0.4781 0.4509 -0.0197
O -0.6433 -0.4095 0.0465
C -0.3825 -1.7300 -0.0486
C 0.8154 -2.2994 -0.1981
Cl 0.9422 -4.0190 -0.3015
H -2.0359 1.5541 0.2749
H -1.4684 3.3172 0.3045
H 0.8360 2.5982 0.0499
H 1.0051 0.2934 -0.9674
H 1.1753 0.2066 0.7894
H -1.2831 -2.3228 0.0104
H 1.7539 -1.7779 -0.2642

14
C=CCO/C=C/Cl conformer 2, 0.1 kJ/mol
C 1.9612 -1.8535 -0.5581
C 0.6891 -1.4990 -0.7189
C 0.1699 -0.1504 -0.3589
O -0.9236 -0.3243 0.5369
C -1.5347 0.8068 0.9461
C -1.2116 2.0560 0.6046
Cl -2.1178 3.3838 1.2379
H 2.6816 -1.1712 -0.1270
H 2.3157 -2.8293 -0.8543
H -0.0281 -2.1911 -1.1419
H 0.9486 0.4510 0.1179
H -0.1857 0.3815 -1.2475
H -2.3557 0.6014 1.6167
H -0.4088 2.3383 -0.0534

14
C=CCO/C=C/Cl conformer 3, 2.2 kJ/mol
C -2.1264 0.0586 -0.0905
C -1.0773 0.8672 -0.2182
C 0.0301 0.9475 0.7852
O 1.3199 0.9902 0.1822
C 1.8081 -0.1675 -0.3172
C 1.2037 -1.3565 -0.3430
Cl 2.0342 -2.7242 -0.9967
H -2.2070 -0.6277 0.7433
H -2.9336 0.0632 -0.8074
H -1.0033 1.5464 -1.0591
H -0.0246 0.1193 1.4970
H -0.0339 1.8829 1.3382
H 2.8053 -0.0384 -0.7113
H 0.2048 -1.5609 -0.0023

14
C=CCO/C=C/Cl conformer 4, 2.6 kJ/mol
C 1.1844 -1.2391 -0.8589
C 0.7707 -0.0658 -1.3271
C -0.5668 0.5485 -1.0468
O -1.3793 -0.2044 -0.1613
C -1.1434 -0.0691 1.1646
C -0.1414 0.5984 1.7376
Cl -0.0327 0.6805 3.4595
H 0.5605 -1.8333 -0.2072
H 2.1585 -1.6265 -1.1163
H 1.4099 0.5183 -1.9800
H -1.1395 0.6144 -1.9714
H -0.4490 1.5656 -0.6601
H -1.8884 -0.5821 1.7544
H 0.6566 1.0945 1.2132

C=CCO/C=C\Cl

conformer	shape	energy above the lowest (kJ/mol)
1	C1-C2-C3-O4 -4°; C2-C3-O4-C5 -78°; C3-O4-C5-C6 167°	0.0
2	C1-C2-C3-O4 -127°; C2-C3-O4-C5 68°; C3-O4-C5-C6 178°	0.6
3	C1-C2-C3-O4 1°; C2-C3-O4-C5 180°; C3-O4-C5-C6 -177°	2.0
4	C1-C2-C3-O4 126°; C2-C3-O4-C5 173°; C3-O4-C5-C6 177°	3.6

14
C=CCO/C=C\Cl conformer 1, 0.0 kJ/mol
C 1.3417 -1.0152 0.9173
C 0.9623 0.1510 1.4326
C -0.3239 0.8435 1.1040
O -1.0745 0.1799 0.0997
C -0.6223 0.3783 -1.1565
C -1.0354 -0.3437 -2.1959
Cl -2.1512 -1.6415 -2.0360
H 0.7202 -1.5447 0.2092
H 2.2819 -1.4645 1.1994
H 1.5948 0.6664 2.1466
H -0.9708 0.8779 1.9796
H -0.1305 1.8770 0.7982
H 0.0953 1.1767 -1.3048
H -0.6878 -0.1411 -3.1935

14
C=CCO/C=C\Cl conformer 2, 0.6 kJ/mol
C 1.8282 0.5587 1.4468
C 0.6103 0.9405 1.0678
C -0.5759 0.0328 1.0839
O -1.2425 -0.0029 -0.1798
C -0.5356 -0.5898 -1.1686
C -1.0176 -0.7458 -2.4001
Cl -2.5864 -0.2089 -2.8535
H 2.6620 1.2449 1.4438
H 2.0176 -0.4525 1.7831
H 0.4314 1.9529 0.7263
H -1.3331 0.3940 1.7765
H -0.2849 -0.9773 1.3830
H 0.4645 -0.9325 -0.9335
H -0.4379 -1.2142 -3.1758

14
C=CCO/C=C\Cl conformer 3, 2.0 kJ/mol
C 1.1260 1.8106 1.1162
C 1.1500 0.5362 1.4959
C 0.4321 -0.5703 0.8002
O -0.2597 -0.0572 -0.3275
C -0.9396 -0.9853 -1.0298
C -1.6023 -0.6988 -2.1486
Cl -1.6473 0.8854 -2.8129
H 0.5613 2.1247 0.2513
H 1.6737 2.5581 1.6703
H 1.7202 0.2322 2.3654
H -0.2795 -1.0458 1.4835
H 1.1462 -1.3349 0.4774
H -0.9383 -2.0004 -0.6508
H -2.1429 -1.4547 -2.6906

14
C=CCO/C=C\Cl conformer 4, 3.6 kJ/mol
C -0.4903 2.5680 -1.0917
C 0.3426 1.5840 -0.7636
C 0.0916 0.6484 0.3669
O 0.1579 -0.6863 -0.1380
C 0.0899 -1.6386 0.8139
C 0.0676 -2.9410 0.5364
Cl 0.1147 -3.5458 -1.0709
H -0.2661 3.2491 -1.8989
H -1.4189 2.7173 -0.5570
H 1.2637 1.4325 -1.3121
H -0.8907 0.8321 0.8086
H 0.8538 0.7701 1.1427
H 0.0601 -1.3103 1.8462
H 0.0241 -3.6795 1.3175